Conformers, computed (isolated molecules, atoms numbered as in the SMILES, hydrogens last, ±0.1 kcal/mol)

**NCN1CCNCC1**

conformer: shape | energy above the lowest (kcal/mol)
- 1: H9-N1-C2-N3 71°; N1-C2-N3-C4 168°; C2 on N3 equatorial | 0.00
- 2: H9-N1-C2-N3 60°; N1-C2-N3-C4 -64°; C2 on N3 equatorial | 0.22
- 3: H9-N1-C2-N3 -172°; N1-C2-N3-C4 -169°; C2 on N3 equatorial | 0.52
- 4: H9-N1-C2-N3 69°; N1-C2-N3-C4 -169°; C2 on N3 equatorial | 0.95
- 5: H9-N1-C2-N3 88°; N1-C2-N3-C4 62°; C2 on N3 equatorial | 1.71

**CC#CCC(=S)c1ccc(C#N)cc1**

- 1: C3-C4-C5-S6 123°; C4-C5-C7-C8 165° | 0.00
- 2: C3-C4-C5-S6 -119°; C4-C5-C7-C8 12° | 0.00
- 3: C3-C4-C5-S6 -123°; C4-C5-C7-C8 -163° | 0.01
- 4: C3-C4-C5-S6 -118°; C4-C5-C7-C8 11° | 0.02
- 5: C3-C4-C5-S6 124°; C4-C5-C7-C8 -17° | 0.02

**C[C@H](CCC#N)OC(=O)CB(O)O**

- 1: C1-C2-C3-C4 -179°; C2-C3-C4-C5 -61°; C1-C2-O7-C8 -81°; C2-O7-C8-O9 0°; O7-C8-C10-B11 144°; hydrogen bond O12-H···O9 1.95 Å | 0.00
- 2: C1-C2-C3-C4 179°; C2-C3-C4-C5 -178°; C1-C2-O7-C8 -81°; C2-O7-C8-O9 -1°; O7-C8-C10-B11 -140°; hydrogen bond O13-H···O9 1.96 Å | 0.33
- 3: C1-C2-C3-C4 178°; C2-C3-C4-C5 -64°; C1-C2-O7-C8 -81°; C2-O7-C8-O9 0°; O7-C8-C10-B11 136°; hydrogen bond O12-H···O9 1.98 Å | 3.21